Distorted molecules: calculated positions (bohr), displacements from the relaxed shape (bohr), forces (hartree/bohr, ±0.00018) and work on the way back, half of force times distance (hartree); atoms in the order of the SMILES, hydrogens last

## O=C(O)C[C@H]1COC(=O)[C@@H]1C(F)(F)F

21
positions, displacements, forces, work
O 1.430 -3.511 -4.117 0.000 0.000 0.000 -0.0003 0.0007 0.0004 0.0000
C -0.571 -2.430 -4.096 0.000 0.000 0.000 0.0001 -0.0006 -0.0007 0.0000
O -2.320 -2.712 -5.917 0.000 0.000 0.000 0.0004 0.0003 0.0008 0.0000
C -1.445 -0.619 -2.086 0.000 0.000 0.000 -0.0004 0.0003 0.0003 0.0000
C 0.483 -0.316 0.015 0.000 0.000 0.000 0.0029 -0.0005 -0.0003 0.0000
C 2.981 0.854 -0.853 0.000 0.000 0.000 -0.0039 -0.0032 -0.0040 0.0000
O 4.001 2.140 1.305 0.000 0.000 0.000 -0.0100 0.0115 0.0254 0.0000
C 2.188 2.625 3.027 0.000 0.000 0.000 0.0366 0.0746 0.1202 0.0000
O 2.635 3.985 5.319 0.074 0.227 0.382 -0.0290 -0.0911 -0.1543 0.0409
C -0.312 1.518 2.092 0.000 0.000 0.000 0.0036 0.0064 0.0093 0.0000
C -1.812 0.327 4.207 0.000 0.000 0.000 -0.0012 0.0000 0.0053 0.0000
F -2.630 2.020 5.863 0.000 0.000 0.000 0.0002 -0.0009 -0.0016 0.0000
F -0.459 -1.401 5.449 0.000 0.000 0.000 -0.0003 0.0003 -0.0013 0.0000
F -3.854 -0.863 3.270 0.000 0.000 0.000 0.0005 0.0002 -0.0011 0.0000
H -1.632 -3.892 -7.126 0.000 0.000 0.000 0.0000 -0.0001 -0.0001 0.0000
H -3.241 -1.309 -1.352 0.000 0.000 0.000 0.0001 0.0002 0.0000 0.0000
H -1.843 1.193 -2.993 0.000 0.000 0.000 -0.0001 0.0001 0.0000 0.0000
H 0.885 -2.155 0.855 0.000 0.000 0.000 -0.0001 0.0001 0.0003 0.0000
H 2.682 2.239 -2.354 0.000 0.000 0.000 0.0005 0.0006 0.0009 0.0000
H 4.349 -0.537 -1.471 0.000 0.000 0.000 0.0006 0.0004 0.0008 0.0000
H -1.445 3.070 1.341 0.000 0.000 0.000 -0.0002 0.0007 -0.0001 0.0000

Sum of the work: 0.0409 hartree. Energy above the relaxed shape: 0.0536 hartree

## N#Cc1ccc(C=C=COc2ccccc2)cc1

29
positions, displacements, forces, work
N 10.773 -2.808 -3.606 -0.028 0.013 0.031 0.0271 0.0000 -0.0119 0.0006
C 8.740 -2.927 -2.874 -0.027 -0.033 -0.044 -0.0472 0.0031 0.0245 0.0000
C 6.165 -2.964 -1.815 -0.084 0.021 0.019 0.0286 -0.0201 -0.0325 0.0017
C 5.577 -1.605 0.296 -0.046 -0.048 -0.004 0.0318 0.0345 0.0141 0.0016
C 3.185 -1.560 1.224 -0.006 0.082 -0.029 -0.0420 -0.0321 -0.0033 0.0011
C 1.299 -3.181 0.137 -0.045 -0.039 0.034 0.0315 0.0187 -0.0066 0.0012
C -1.310 -3.248 1.073 -0.047 -0.013 0.016 0.0033 0.0129 0.0137 0.0001
C -2.125 -1.827 2.993 -0.010 0.061 0.033 0.0297 -0.0603 -0.0745 0.0032
C -2.894 -0.530 4.830 0.001 -0.025 -0.029 -0.0168 0.0188 0.0571 0.0011
O -3.818 1.833 4.664 0.053 -0.060 -0.017 -0.0140 0.0237 -0.0063 0.0010
C -3.833 2.868 2.196 0.003 -0.047 -0.070 0.0264 -0.0104 0.0459 0.0013
C -1.639 3.909 1.351 -0.028 -0.028 0.027 0.0127 0.0157 -0.0350 0.0009
C -1.680 4.999 -1.134 -0.067 -0.015 -0.063 0.0462 -0.0021 0.0364 0.0027
C -3.807 5.098 -2.498 0.015 0.034 -0.002 -0.0478 -0.0103 -0.0033 0.0005
C -6.061 4.034 -1.413 -0.025 -0.002 0.110 0.0152 0.0246 -0.0593 0.0035
C -6.021 2.905 0.854 0.029 -0.042 -0.017 -0.0393 -0.0132 0.0170 0.0004
C 2.054 -4.579 -2.046 0.059 -0.015 -0.024 -0.0834 -0.0048 0.0319 0.0028
C 4.353 -4.495 -3.013 -0.074 -0.001 -0.019 0.0668 0.0017 -0.0205 0.0023
H 7.035 -0.375 1.169 -0.014 0.024 -0.021 -0.0110 -0.0121 -0.0072 0.0000
H 2.721 -0.476 2.861 0.021 0.071 -0.047 -0.0024 0.0062 0.0070 0.0000
H -2.567 -4.491 0.053 -0.019 -0.003 -0.009 -0.0049 -0.0007 0.0009 0.0000
H -2.899 -1.269 6.759 -0.038 -0.114 -0.033 -0.0001 0.0056 -0.0053 0.0002
H 0.116 3.934 2.425 0.033 0.042 -0.043 -0.0084 -0.0030 -0.0001 0.0002
H 0.086 5.782 -1.871 -0.020 -0.040 -0.054 -0.0067 -0.0024 0.0028 0.0000
H -3.827 5.962 -4.352 -0.008 0.053 0.002 -0.0024 -0.0018 0.0016 0.0000
H -7.742 4.073 -2.588 0.014 -0.006 0.033 -0.0010 0.0001 0.0062 -0.0001
H -7.780 2.150 1.642 -0.036 0.019 -0.024 0.0107 0.0000 -0.0008 0.0002
H 0.561 -5.724 -2.909 -0.018 0.006 0.014 0.0079 0.0014 0.0011 0.0001
H 5.012 -5.623 -4.624 0.088 -0.030 0.016 -0.0103 0.0061 0.0066 0.0005

Sum of the work: 0.0269 hartree. Energy above the relaxed shape: 0.0264 hartree

## C=CO[C@H](/C=C\CF)c1ccncc1

26
positions, displacements, forces, work
C -5.360 0.977 2.109 -0.056 -0.009 0.329 0.0472 0.0291 -0.0769 0.0141
C -4.769 -1.452 1.766 0.017 0.025 -0.005 -0.0049 0.0232 0.0284 -0.0002
O -2.677 -2.544 0.943 0.043 0.114 0.135 0.0228 -0.0356 -0.0319 0.0037
C -0.895 -1.237 -0.631 0.052 -0.131 -0.138 -0.0133 0.0694 0.0553 0.0087
C 0.862 -2.942 -2.020 0.163 -0.021 -0.093 -0.0939 0.0402 0.1192 0.0136
C 1.676 -2.650 -4.173 0.096 0.079 0.105 0.0835 -0.0666 -0.0892 0.0033
C 1.424 -0.685 -5.852 0.227 0.027 0.355 -0.0724 0.0165 -0.1511 0.0348
F -0.079 1.315 -5.385 0.024 -0.056 -0.088 -0.0100 0.0356 0.0426 0.0030
C 0.658 0.433 1.511 0.004 0.013 0.185 0.0084 0.0703 -0.1402 0.0125
C 1.849 2.864 0.653 0.059 0.204 0.104 -0.1004 -0.1469 -0.0017 0.0180
C 3.200 3.948 2.313 -0.118 -0.007 0.068 0.0883 0.0796 0.0323 0.0044
N 3.879 3.008 4.488 0.101 -0.174 -0.114 0.0134 0.0243 0.0290 0.0031
C 2.667 0.957 5.119 -0.005 -0.073 -0.203 0.1914 0.1334 0.2443 0.0301
C 1.197 -0.146 3.862 0.084 0.261 0.088 -0.2335 -0.2580 -0.1243 0.0489
H -7.167 1.685 2.517 -0.105 0.092 -0.096 -0.0199 -0.0015 0.0153 -0.0002
H -4.258 2.265 0.737 -0.205 -0.144 -0.292 -0.0138 -0.0102 0.0328 0.0026
H -5.835 -2.746 2.777 0.221 0.107 0.191 -0.0209 -0.0320 0.0120 0.0029
H -2.040 0.086 -1.844 -0.089 -0.072 -0.081 0.0191 -0.0119 0.0105 0.0008
H 1.320 -4.320 -0.828 0.079 0.241 -0.001 0.0238 -0.0676 0.0369 0.0072
H 2.895 -4.322 -4.809 0.118 -0.076 0.153 -0.0120 0.0329 -0.0007 0.0020
H 0.089 -1.239 -7.865 -0.043 0.206 -0.052 0.0439 -0.0132 0.0475 0.0035
H 3.021 -0.010 -6.819 -0.002 0.031 0.076 0.0320 0.0063 0.0008 -0.0001
H 1.548 3.330 -1.145 0.057 -0.053 0.194 -0.0104 0.0303 -0.0676 0.0077
H 4.144 5.667 1.790 -0.070 -0.040 0.105 0.0041 0.0107 0.0013 0.0003
H 2.889 0.497 7.198 -0.165 0.071 -0.041 0.0064 -0.0038 -0.0262 0.0001
H 0.236 -2.110 4.415 -0.014 0.010 -0.059 0.0211 0.0453 0.0017 0.0000

Sum of the work: 0.2250 hartree. Energy above the relaxed shape: 0.2181 hartree